## Conformers (calculated, isolated molecules, atoms numbered as in the SMILES, hydrogens last, from a machine-learned potential, ±0.004 eV)

### CC[C@@H](C=O)c1ccccc1

| conformer | shape | ΔE (eV) |
| --- | --- | --- |
| 1 | C1-C2-C3-C4 175°; C2-C3-C4-O5 4°; C2-C3-C6-C7 -65° | 0.000 |
| 2 | C1-C2-C3-C4 70°; C2-C3-C4-O5 12°; C2-C3-C6-C7 114° | 0.014 |
| 3 | C1-C2-C3-C4 179°; C2-C3-C4-O5 -109°; C2-C3-C6-C7 131° | 0.040 |
| 4 | C1-C2-C3-C4 70°; C2-C3-C4-O5 -114°; C2-C3-C6-C7 147° | 0.048 |
| 5 | C1-C2-C3-C4 -67°; C2-C3-C4-O5 130°; C2-C3-C6-C7 94° | 0.106 |

### CC[C@@H](CN)c1ccccc1

| conformer | shape | ΔE (eV) |
| --- | --- | --- |
| 1 | C1-C2-C3-C4 176°; C2-C3-C4-N5 -173°; C3-C4-N5-H20 180°; C2-C3-C6-C7 122° | 0.000 |
| 2 | C1-C2-C3-C4 174°; C2-C3-C4-N5 -63°; C3-C4-N5-H20 173°; C2-C3-C6-C7 -59° | 0.048 |
| 3 | C1-C2-C3-C4 64°; C2-C3-C4-N5 180°; C3-C4-N5-H20 -55°; C2-C3-C6-C7 115° | 0.048 |
| 4 | C1-C2-C3-C4 173°; C2-C3-C4-N5 64°; C3-C4-N5-H20 -60°; C2-C3-C6-C7 142° | 0.049 |
| 5 | C1-C2-C3-C4 174°; C2-C3-C4-N5 -175°; C3-C4-N5-H20 64°; C2-C3-C6-C7 -63° | 0.083 |

### CC[C@@H](N)c1ccccc1

| conformer | shape | ΔE (eV) |
| --- | --- | --- |
| 1 | C1-C2-C3-N4 178°; C2-C3-N4-H17 -59°; C2-C3-C5-C6 108° | 0.000 |
| 2 | C1-C2-C3-N4 62°; C2-C3-N4-H17 -65°; C2-C3-C5-C6 100° | 0.014 |
| 3 | C1-C2-C3-N4 -62°; C2-C3-N4-H17 -58°; C2-C3-C5-C6 83° | 0.030 |
| 4 | C1-C2-C3-N4 175°; C2-C3-N4-H17 176°; C2-C3-C5-C6 114° | 0.031 |
| 5 | C1-C2-C3-N4 62°; C2-C3-N4-H17 179°; C2-C3-C5-C6 110° | 0.049 |

### CC[C@@H](OC(C)=O)c1ccccc1

| conformer | shape | ΔE (eV) |
| --- | --- | --- |
| 1 | C1-C2-C3-O4 177°; C2-C3-O4-C5 -158°; C3-O4-C5-C6 -176°; C2-C3-C8-C9 119° | 0.000 |
| 2 | C1-C2-C3-O4 63°; C2-C3-O4-C5 -157°; C3-O4-C5-C6 -177°; C2-C3-C8-C9 117° | 0.004 |
| 3 | C1-C2-C3-O4 177°; C2-C3-O4-C5 -85°; C3-O4-C5-C6 -180°; C2-C3-C8-C9 111° | 0.011 |
| 4 | C1-C2-C3-O4 -61°; C2-C3-O4-C5 -83°; C3-O4-C5-C6 178°; C2-C3-C8-C9 -100° | 0.030 |
| 5 | C1-C2-C3-O4 -62°; C2-C3-O4-C5 -156°; C3-O4-C5-C6 -176°; C2-C3-C8-C9 86° | 0.032 |

### CC[C@@H](OC)c1ccccc1

| conformer | shape | ΔE (eV) |
| --- | --- | --- |
| 1 | C1-C2-C3-O4 62°; C2-C3-O4-C5 -169°; C2-C3-C6-C7 100° | 0.000 |
| 2 | C1-C2-C3-O4 177°; C2-C3-O4-C5 -170°; C2-C3-C6-C7 -72° | 0.001 |
| 3 | C1-C2-C3-O4 -55°; C2-C3-O4-C5 -67°; C2-C3-C6-C7 71° | 0.080 |

### CC[C@@H]([SiH3])c1ccccc1

| conformer | shape | ΔE (eV) |
| --- | --- | --- |
| 1 | C1-C2-C3-Si4 175°; C2-C3-C5-C6 -53° | 0.000 |
| 2 | C1-C2-C3-Si4 71°; C2-C3-C5-C6 131° | 0.039 |
| 3 | C1-C2-C3-Si4 -66°; C2-C3-C5-C6 98° | 0.082 |